One bond to hydrogen stretched or pressed, calculated positions (Å) and forces (meV/Å, ±9). Atoms in the order of the SMILES, hydrogens last

molecule	bond	relaxed length (Å)	length (Å)	force on H, away from its neighbour (meV/Å)	energy above the relaxed shape (meV)
N#CC[C@](N)(C#N)CBr	C8–H15	1.085	1.412	-4592	1015

## N#CC[C@](N)(C#N)CBr

atom	x (Å)	y (Å)	z (Å)	Fx (meV/Å)	Fy (meV/Å)	Fz (meV/Å)
N1	2.103	2.356	-0.895	-11	-34	15
C2	1.750	1.405	-0.341	14	60	-17
C3	1.259	0.196	0.316	1	2	7
C4	-0.231	-0.047	-0.002	207	-281	-198
N5	-0.388	-0.132	-1.438	-13	56	-8
C6	-1.029	1.039	0.622	-38	-60	40
N7	-1.638	1.900	1.096	11	-6	-6
C8	-0.608	-1.382	0.634	1954	-2931	-1754
Br9	-2.463	-1.837	0.329	149	-2	-4
H10	1.827	-0.657	-0.054	-26	2	4
H11	1.407	0.287	1.391	4	-1	-8
H12	-0.150	0.749	-1.877	-7	13	1
H13	-1.351	-0.345	-1.671	16	-6	2
H14	-0.470	-1.358	1.710	135	-205	-30
H15	0.161	-2.408	0.043	-2397	3394	1958